A distorted molecule: calculated positions (Å) and forces (eV/Å, ±0.009); atoms in the order of the SMILES, hydrogens last

COO[C@@H]1CCCO1

Energy above the relaxed shape: 5.33 eV

Positions:
C1 1.89 0.83 -2.02
O2 1.74 -0.52 -1.54
O3 0.37 -0.63 -1.14
C4 0.35 -0.82 0.18
C5 -1.32 -1.19 0.33
C6 -1.75 -0.13 1.32
C7 -0.59 0.92 1.09
O8 0.79 0.29 0.94
H9 1.73 1.57 -1.03
H10 2.88 1.05 -2.23
H11 1.19 1.15 -2.73
H12 0.98 -1.63 0.47
H13 -1.26 -2.27 0.90
H14 -1.70 -1.25 -0.36
H15 -1.61 -0.38 2.30
H16 -2.70 0.18 1.19
H17 -0.85 1.51 0.05
H18 -0.50 1.67 1.96

Forces:
C1 -1.72 1.52 5.25
O2 1.12 0.87 -1.19
O3 -0.34 0.52 -2.29
C4 -1.91 -1.14 1.07
C5 15.69 -1.08 25.67
C6 4.62 0.26 -1.77
C7 -0.19 3.67 -0.87
O8 -4.69 -0.27 0.06
H9 0.07 -1.76 -2.35
H10 2.13 -0.36 -1.01
H11 -0.71 -0.18 -1.07
H12 0.55 -0.96 0.21
H13 -0.51 2.47 -1.65
H14 -12.21 -1.47 -22.89
H15 0.07 -1.32 2.41
H16 -2.70 1.57 -0.63
H17 0.86 -1.27 2.60
H18 -0.14 -1.08 -1.55